Reaction thermochemistry, computed (gas phase, 298.15 K, ±0.03 eV):

| reaction | heat of reaction (eV) |
| --- | --- |
| acetic acid (CC(=O)O) + CCCC=NCN → CCCC=NCNC(C)=O + water (O) | -0.225 |
| CC(=O)NCN=CCC(C)Cl + hydrogen chloride (Cl) → CCCC=NCNC(C)=O + chlorine (ClCl) | 1.317 |
| CCC(Cl)C=NCNC(C)=O + hydrogen chloride (Cl) → CCCC=NCNC(C)=O + chlorine (ClCl) | 1.205 |
| CCCC(O)CN=C=O + nitrogen (N#N) → CCCC(O)CC(=O)N=[N+]=[N-] | 2.314 |
| CC(O)CC(=O)N=[N+]=[N-] + propane (CCC) → CCCC(O)CC(=O)N=[N+]=[N-] + methane (C) | -0.089 |
| [N-]=[N+]=NC(=O)CC(O)CCCCl + hydrogen chloride (Cl) → CCCC(O)CC(=O)N=[N+]=[N-] + chlorine (ClCl) | 1.256 |
| CCCC(O)CC(N)=O + nitrogen (N#N) → CCCC(O)CC(=O)N=[N+]=[N-] + hydrogen ([H][H]) | 3.627 |
| CS(=O)(=O)c1c(Cl)ccc2ccc(C=O)cc12 + hydrogen chloride (Cl) → CS(=O)(=O)c1cccc2ccc(C=O)cc12 + chlorine (ClCl) | 0.907 |
| formaldehyde (C=O) + Cc1ccc2cccc(S(C)(=O)=O)c2c1 → CS(=O)(=O)c1cccc2ccc(C=O)cc12 + methane (C) | -0.512 |
| CS(=O)(=O)c1cccc2ccc(C(O)C#N)cc12 → CS(=O)(=O)c1cccc2ccc(C=O)cc12 + hydrogen cyanide (C#N) | 0.371 |
| CS(=O)(=O)c1cccc2ccc(C(O)O)cc12 → CS(=O)(=O)c1cccc2ccc(C=O)cc12 + water (O) | 0.155 |
| C#CC(CC(C)(O)OC)C(=O)NCCl → C#CC(CC(C)=O)C(=O)NCCl + methanol (CO) | 0.376 |
| C#CC(CC(C)(O)C#N)C(=O)NCCl → C#CC(CC(C)=O)C(=O)NCCl + hydrogen cyanide (C#N) | 0.439 |
| C#CC(CC(C)(O)O)C(=O)NCCl → C#CC(CC(C)=O)C(=O)NCCl + water (O) | 0.305 |
| C#CC(CC(C)=NC)C(=O)NCCl + water (O) → C#CC(CC(C)=O)C(=O)NCCl + methylamine (CN) | 0.055 |